Acidities of COC(=O)C1CC(Br)CCC1=O, calculated (gas phase, 298.15 K, machine-learned potential, ±0.02 eV):

ion formed                 atom  deprotonation enthalpy (eV)
COC(=O)[C-]1CC(Br)CCC1=O   C     14.822
COC(=O)C1CC(Br)C[CH-]C1=O  C     15.379